Geometry (calculated, gas phase, Å, at the energy minimum)

28
C8H14F2N2O2
C 1.7190 -0.6631 -1.2569
C 1.3833 1.5647 2.0658
C -0.0455 -1.6965 0.1215
C -0.7584 -2.5775 -0.8833
H 1.9173 1.0485 2.8573
H 2.3170 -1.4618 -0.8230
F -1.2560 -3.6643 -0.2333
C -2.1387 0.8757 0.4316
H -0.4408 2.2606 -1.7631
H 1.3116 2.6267 2.3070
H -2.4687 0.1551 1.1785
H 0.7450 -2.2982 0.5739
H -1.5676 -2.0801 -1.4090
C -0.0022 1.0004 1.9222
H 1.9186 1.4785 1.1206
N 0.5394 -0.4913 -0.4239
C -0.3210 0.6347 -0.6079
H -2.9167 1.6126 0.2444
H -0.7559 -1.4516 0.9079
H 1.5025 -0.9486 -2.2905
F 0.1282 -3.0460 -1.8106
H 2.3074 0.2502 -1.2596
H 0.2760 0.9896 -2.5010
O -0.4910 0.2474 2.7355
H -0.6347 2.4973 0.5326
C -0.7435 1.4229 0.6788
N 0.1925 1.4862 -1.6227
O -1.7167 0.2277 -0.7929

Structure: CC(=O)[C@@H]1CO[C@]1(N)N(C)CC(F)F

18
C9H6Cl2O
H 0.0739 -1.1697 1.5243
C 1.2867 -0.2995 -2.0378
Cl -3.0076 0.9480 -0.1337
O -2.7450 0.6781 3.4675
C -0.4519 1.4170 0.8814
H 1.6228 -0.0702 -3.0379
C 1.0439 -1.8940 -0.2374
C -1.8842 1.0836 1.1774
Cl 2.2569 -2.7783 -2.4818
C 0.6606 0.6647 -1.2534
H 0.0752 1.5282 1.8311
H -0.4093 2.3828 0.3748
C -2.3496 0.8658 2.3895
C 0.2265 0.3684 0.0338
H 0.5085 1.6580 -1.6546
H 1.1981 -2.8913 0.1464
C 0.4199 -0.9206 0.5292
C 1.4746 -1.5709 -1.5191

Structure: O=C=C(Cl)Cc1ccc(Cl)cc1

34
C18H16
C 0.3067 1.3109 -1.4668
H 0.2097 2.8357 -0.0375
H -0.5644 1.1952 5.5965
C -1.2420 1.3705 1.7803
C 1.0396 -1.6840 -3.4084
C -0.7522 1.2455 4.5334
C -1.4823 1.4526 0.2837
C -0.4566 0.3489 2.3152
H -0.5627 0.2813 -3.1011
H -0.0443 -0.4032 1.6545
C 2.5847 -2.3571 -1.2051
C 2.7794 -3.0205 -2.4134
H 3.1874 -2.6130 -0.3446
H 2.1528 -3.1878 -4.4593
C -0.2349 0.0518 -2.0800
C -1.9678 0.1441 -0.2709
C -1.5375 2.2652 4.0099
C -1.4186 -0.4740 -1.3161
C 2.0046 -2.6816 -3.5157
C 1.6202 -1.3625 -1.1023
C -0.2126 0.2858 3.6813
H 1.2062 1.7162 -1.9151
H 0.3952 -0.5128 4.0833
H -2.2704 2.2008 0.1367
H 0.4401 -1.4186 -4.2702
H 3.5320 -3.7919 -2.4945
C -0.2449 1.9312 -0.4242
H -1.8263 -1.4195 -1.6541
C 0.8369 -1.0161 -2.2036
C -1.7793 2.3246 2.6404
H 1.4758 -0.8404 -0.1648
H -2.3948 3.1182 2.2356
H -1.9647 3.0117 4.6649
H -2.8152 -0.3072 0.2317

Structure: c1ccc([C@H]2C=C[C@@H](c3ccccc3)C=C2)cc1

34
C18H16
C 4.4285 -1.8547 -1.8478
H 3.1818 -2.7748 -0.3600
C 4.5973 -0.7673 -2.6950
H -5.1709 2.6354 1.8349
C 1.1203 0.1644 0.8390
H 1.2161 -1.9165 0.4395
C -1.1353 0.9910 0.1268
H -5.4588 0.6953 3.3441
C 3.3110 -1.9259 -1.0198
H 5.4637 -0.7089 -3.3384
H -0.1983 -1.8414 -1.6686
C 1.1324 -0.9836 -0.1298
C 2.3541 -0.9153 -1.0294
C -3.3168 1.9231 1.0211
H 3.7697 1.0967 -3.3693
C 0.1256 1.0456 0.9415
H 1.7897 0.9619 -1.8958
C -2.5251 -0.1722 1.8840
C -4.5944 0.7575 2.6984
C -1.1224 -0.1558 -0.8436
H -1.2221 1.9246 -0.4407
C -2.3550 0.9173 1.0288
H -1.7788 -0.9564 1.8947
H 1.9959 0.2711 1.4684
H -3.7554 -1.1018 3.3716
C -0.1277 -1.0370 -0.9460
H -3.1936 2.7726 0.3610
H 0.1960 1.8499 1.6642
C 2.5314 0.1733 -1.8842
H -1.9977 -0.2621 -1.4733
C -4.4324 1.8462 1.8515
H 5.1635 -2.6472 -1.8289
C -3.6361 -0.2530 2.7127
C 3.6440 0.2480 -2.7114

Structure: c1ccc([C@H]2C=C[C@H](c3ccccc3)C=C2)cc1